## Conformers (calculated, isolated molecules, atoms numbered as in the SMILES, hydrogens last, from a machine-learned potential, ±0.4 kJ/mol)

### N[C@@H]1CC[C@H]2[C@@H](CO)CC[C@@]2(C[C@@]2(F)CC[C@H]3OCCCN[C@H]32)C1

conformer	shape	ΔE (kJ/mol)
1	H25-N1-C2-C3 65°; C5-C6-C7-O8 -173°; C6-C7-O8-H36 -176°; C10-C11-C12-C13 -162°; C11-C12-C13-F14 -36°; N1 on C2 equatorial; C6 on C5 equatorial; C10 on C11 axial; C12 on C11 equatorial	0.00
2	H25-N1-C2-C3 -60°; C5-C6-C7-O8 -174°; C6-C7-O8-H36 -62°; C10-C11-C12-C13 -165°; C11-C12-C13-F14 61°; N1 on C2 equatorial; C6 on C5 equatorial; C10 on C11 axial; C12 on C11 equatorial	3.95
3	H25-N1-C2-C3 65°; C5-C6-C7-O8 -174°; C6-C7-O8-H36 -176°; C10-C11-C12-C13 175°; C11-C12-C13-F14 -69°; N1 on C2 equatorial; C6 on C5 equatorial; C10 on C11 axial; C12 on C11 equatorial	10.68
4	H25-N1-C2-C3 -57°; C5-C6-C7-O8 74°; C6-C7-O8-H36 174°; C10-C11-C12-C13 81°; C11-C12-C13-F14 -43°; N1 on C2 equatorial; C6 on C5 equatorial; C10 on C11 axial; C12 on C11 equatorial	15.32
5	H25-N1-C2-C3 -57°; C5-C6-C7-O8 -58°; C6-C7-O8-H36 -52°; C10-C11-C12-C13 -61°; C11-C12-C13-F14 -64°; N1 on C2 equatorial; C6 on C5 equatorial; C10 on C11 axial; C12 on C11 equatorial	15.97

### N[C@@H]1CC[C@@H]2C[C@@H](S)C[C@@H]2C1

conformer	shape	ΔE (kJ/mol)
1	H12-N1-C2-C3 -178°; C6-C7-S8-H23 176°; N1 on C2 equatorial; C6 on C5 axial; C9 on C10 equatorial	0.00
2	H12-N1-C2-C3 -179°; C6-C7-S8-H23 62°; N1 on C2 equatorial; C6 on C5 axial; C9 on C10 equatorial	0.24
3	H12-N1-C2-C3 63°; C6-C7-S8-H23 -66°; N1 on C2 equatorial; C6 on C5 axial; C9 on C10 equatorial	1.05
4	H12-N1-C2-C3 62°; C6-C7-S8-H23 175°; N1 on C2 equatorial; C6 on C5 axial; C9 on C10 equatorial	1.77
5	H12-N1-C2-C3 -55°; C6-C7-S8-H23 63°; N1 on C2 equatorial; C6 on C5 axial; C9 on C10 equatorial	1.83